Calculated tautomeric equilibria (isolated molecules, 298.15 K, ±0.02 eV)

tautomer A            tautomer B            ΔH (A to B) (eV)  ΔG (A to B) (eV)
O=C(O)CNC(=O)OCC1CC1  O=C(O)CN=C(O)OCC1CC1  0.854             0.891
O=C(O)CNC(=O)OCC1CC1  OC(O)=CN=C(O)OCC1CC1  1.630             1.620
O=C(O)CNC(=O)OCC1CC1  O=C(NC=C(O)O)OCC1CC1  0.867             0.896